**Geometry of CC(=O)C[C@H]1C(=O)OC[C@@H]1C, C8H12O3 (calculated, gas phase, Å, at the energy minimum)**

23
CC(=O)C[C@H]1C(=O)OC[C@@H]1C C8H12O3
H 3.3665 0.2708 -1.9262
O 1.6916 1.5531 0.3244
C 0.7415 -0.1614 -1.0394
H 0.9414 -1.2291 -0.9152
C -0.5825 0.1259 2.0936
C -2.5952 -0.3737 0.6319
C 3.2667 0.2016 -0.8427
H -2.9638 0.5957 0.9740
H -3.1469 -1.1662 1.1292
H -0.8050 -1.5305 0.7388
H 3.4313 -0.8415 -0.5723
C -0.6204 0.2062 -0.4923
H 4.0080 0.8308 -0.3612
H 0.7554 0.0178 -2.1189
O -1.6846 -0.1533 -2.6624
H 0.4932 0.0046 2.1977
O -2.8461 -0.4870 -0.7793
C -1.7304 -0.1496 -1.4664
H -1.0631 -0.3526 2.9475
H -0.6611 1.2921 -0.3527
H -0.7954 1.1939 2.1296
C 1.8822 0.6257 -0.4316
C -1.0834 -0.4733 0.7939

Rotational constants (GHz): 1.733, 0.782, 0.586